Geometry and vibrations of C[C@@H](c1ccccc1)[C@@H]1CCC[C@H]2CCOC[C@H]21, C17H24O (calculated, gas phase, Å, at the energy minimum)

42
C17H24O
C 0.7679 2.8205 0.5480
C -0.1093 1.5682 0.5266
C -1.2848 1.7197 -0.4162
C -1.1282 2.1626 -1.7331
C -2.2200 2.2824 -2.5857
C -3.4987 1.9683 -2.1384
C -3.6751 1.5454 -0.8270
C -2.5783 1.4269 0.0207
C 0.7341 0.2924 0.2794
C 1.4413 0.2905 -1.0782
C 2.3603 -0.9138 -1.2396
C 1.5688 -2.2064 -1.0921
C 0.8031 -2.2597 0.2258
C 1.7250 -2.4731 1.4280
C 0.9305 -2.4637 2.7214
O 0.1711 -1.2752 2.8523
C -0.7584 -1.1564 1.7903
C -0.0725 -1.0085 0.4356
H 0.1848 3.6854 0.8618
H 1.5933 2.6902 1.2490
H 1.1917 3.0473 -0.4286
H -0.5249 1.4724 1.5316
H -0.1462 2.4261 -2.1000
H -2.0716 2.6285 -3.5993
H -4.3473 2.0637 -2.8009
H -4.6652 1.3146 -0.4587
H -2.7340 1.1138 1.0450
H 1.5054 0.3051 1.0570
H 2.0146 1.2094 -1.2088
H 0.6902 0.2636 -1.8731
H 3.1586 -0.8694 -0.4946
H 2.8445 -0.8849 -2.2171
H 0.8535 -2.2714 -1.9176
H 2.2269 -3.0750 -1.1713
H 0.1236 -3.1195 0.1902
H 2.4849 -1.6921 1.4780
H 2.2476 -3.4278 1.3273
H 0.2539 -3.3290 2.7508
H 1.5819 -2.5083 3.5917
H -1.3989 -2.0490 1.7656
H -1.3867 -0.3053 2.0354
H -0.8571 -1.0085 -0.3311

Frequencies (harmonic, cm-1): 19, 49, 84, 94, 137, 167, 190, 215, 240, 248, 272, 281, 333, 350, 354, 406, 417, 425, 451, 474, 507, 535, 558, 615, 626, 658, 676, 715, 756, 780, 798, 832, 860, 866, 872, 892, 904, 930, 935, 958, 987, 989, 1004, 1008, 1018, 1027, 1031, 1048, 1054, 1066, 1075, 1087, 1103, 1115, 1130, 1139, 1152, 1173, 1175, 1204, 1205, 1217, 1239, 1240, 1270, 1275, 1289, 1306, 1324, 1325, 1332, 1346, 1351, 1354, 1365, 1379, 1380, 1389, 1392, 1404, 1409, 1413, 1415, 1422, 1486, 1488, 1488, 1497, 1501, 1505, 1508, 1512, 1514, 1534, 1629, 1651, 2971, 2973, 2993, 3006, 3017, 3019, 3028, 3029, 3037, 3038, 3050, 3062, 3074, 3082, 3089, 3105, 3111, 3122, 3131, 3171, 3179, 3189, 3197, 3206
Zero-point energy: 10.309 eV
Entropy at 298.15 K (vibrations below 60 cm^-1 counted as 60): 516.3 J/(mol K)
Rotational constants (GHz): 0.704, 0.288, 0.261